**Electron affinities of radicals, computed (isolated molecules, 298.15 K, ±0.4 kcal/mol)**

| radical | anion | electron affinity (kcal/mol) |
| --- | --- | --- |
| CS[CH]S(C)(=O)=O | CS[CH-]S(C)(=O)=O | 51.9 |
| [CH2]S(=O)(=O)CSC | [CH2-]S(=O)(=O)CSC | 55.2 |
| CS[CH]S(C)=O | CS[CH-]S(C)=O | 45.2 |
| [CH2]S(=O)CSC | [CH2-]S(=O)CSC | 45.1 |
| CSCS[CH]C#N | CSCS[CH-]C#N | 48.1 |
| CSCS[CH]C(=O)O | CSCS[CH-]C(=O)O | 48.4 |
| CSCSCC([O])=O | CSCSCC(=O)[O-] | 84.4 |